# Tautomeric equilibria, computed (gas phase, 298.15 K, ±3 kJ/mol)

{"tautomer_a": "COC(=O)CC(=N)C(O)NCC(=O)O", "tautomer_b": "COC(=O)CC(N)C(=O)NCC(=O)O", "delta_h_a_to_b_kj_per_mol": -95, "delta_g_a_to_b_kj_per_mol": -97}
{"tautomer_a": "COC(=O)CC(N)=C(O)NC=C(O)O", "tautomer_b": "COC(=O)CC(N)C(=O)NCC(=O)O", "delta_h_a_to_b_kj_per_mol": -206, "delta_g_a_to_b_kj_per_mol": -209}
{"tautomer_a": "COC(=O)CC(=N)C(O)NC=C(O)O", "tautomer_b": "COC(=O)CC(N)C(=O)NCC(=O)O", "delta_h_a_to_b_kj_per_mol": -184, "delta_g_a_to_b_kj_per_mol": -187}
{"tautomer_a": "COC(O)=CC(N)C(O)=NC=C(O)O", "tautomer_b": "COC(=O)CC(N)C(=O)NCC(=O)O", "delta_h_a_to_b_kj_per_mol": -229, "delta_g_a_to_b_kj_per_mol": -233}
{"tautomer_a": "C#Cc1cc(Br)ccc1OC(=C)O", "tautomer_b": "C#Cc1cc(Br)ccc1OC(C)=O", "delta_h_a_to_b_kj_per_mol": -104, "delta_g_a_to_b_kj_per_mol": -106}
{"tautomer_a": "C=C(O)C1COC(Br)C1", "tautomer_b": "CC(=O)C1COC(Br)C1", "delta_h_a_to_b_kj_per_mol": -44, "delta_g_a_to_b_kj_per_mol": -47}
{"tautomer_a": "CC(O)=C1COC(Br)C1", "tautomer_b": "CC(=O)C1COC(Br)C1", "delta_h_a_to_b_kj_per_mol": -41, "delta_g_a_to_b_kj_per_mol": -43}